Dissociation curves (calculated, isolated molecules, molecules kept rigid in the shapes that they have in contact, zero with the same shapes far apart, from a machine-learned potential, ±0.004 eV)

FCCCF and bromomethane (CBr), C···Br

distance (Å): energy (eV)
- 3.40: -0.081
- 3.60: -0.134
- 3.80: -0.146
- 4.00: -0.139
- 4.20: -0.124
- 4.50: -0.098
- 4.80: -0.076
- 5.30: -0.049
- 5.80: -0.033
- 6.80: -0.016
- 7.80: -0.009
- 9.80: -0.004

C[C@@H](Br)P(C)C and formamide (NC=O), P···H

- 2.19: -0.182
- 2.39: -0.301
- 2.59: -0.329
- 2.79: -0.313
- 2.99: -0.279
- 3.29: -0.222
- 3.59: -0.172
- 4.09: -0.110
- 4.59: -0.072
- 5.59: -0.033
- 6.59: -0.017
- 8.59: -0.007

tetramethylammonium (C[N+](C)(C)C) and N-methylacetamide (CNC(C)=O), C···O

- 2.77: -0.706
- 2.97: -0.839
- 3.17: -0.873
- 3.37: -0.851
- 3.57: -0.802
- 3.87: -0.710
- 4.17: -0.619
- 4.67: -0.490
- 5.17: -0.394
- 6.17: -0.270
- 7.17: -0.197
- 9.17: -0.116

CN(C=O)C[SiH3] and trimethylamine (CN(C)C), C···N

- 2.64: -0.116
- 2.84: -0.219
- 3.04: -0.243
- 3.24: -0.230
- 3.44: -0.203
- 3.74: -0.159
- 4.04: -0.120
- 4.54: -0.075
- 5.04: -0.048
- 6.04: -0.021
- 7.04: -0.012
- 9.04: -0.004

C=C[Si](C)(C)C and thiophene (c1ccsc1), Si···C

- 3.78: -0.073
- 3.98: -0.130
- 4.18: -0.143
- 4.38: -0.136
- 4.58: -0.120
- 4.88: -0.092
- 5.18: -0.069
- 5.68: -0.041
- 6.18: -0.025
- 7.18: -0.010
- 8.18: -0.005
- 10.18: -0.001

CS[C@@](C)(N)O and dimethyl sulfide (CSC), H···S

- 1.91: -0.136
- 2.11: -0.290
- 2.31: -0.324
- 2.51: -0.306
- 2.71: -0.267
- 3.01: -0.203
- 3.31: -0.150
- 3.81: -0.090
- 4.31: -0.055
- 5.31: -0.024
- 6.31: -0.012
- 8.31: -0.004